Effects of one substituent (calculated, gas phase, 298.15 K, from a machine-learned potential, ±0.6 kcal/mol):

**Bond dissociation enthalpy**

| substituent | molecule | product | bond dissociation enthalpy (kcal/mol) |
| --- | --- | --- | --- |
| methyl | CCc1cccc(O)c1 | CCc1cc[c]c(O)c1 + [H] | 113.5 |
| propargyl | C#CCCc1cccc(O)c1 | C#CCCc1cc[c]c(O)c1 + [H] | 113.6 |
| chloro | Oc1cccc(CCl)c1 | Oc1[c]ccc(CCl)c1 + [H] | 113.6 |
| 4-cyanophenyl | N#Cc1ccc(Cc2cccc(O)c2)cc1 | N#Cc1ccc(Cc2cc[c]c(O)c2)cc1 + [H] | 113.7 |
| methylthio | CSCc1cccc(O)c1 | CSCc1cc[c]c(O)c1 + [H] | 113.8 |
| carboxymethyl | O=C(O)CCc1cccc(O)c1 | O=C(O)CCc1cc[c]c(O)c1 + [H] | 113.9 |
| amino | NCc1cccc(O)c1 | NCc1cc[c]c(O)c1 + [H] | 113.9 |
| oxiranyl | Oc1cccc(CC2CO2)c1 | Oc1[c]ccc(CC2CO2)c1 + [H] | 113.9 |

| substituent | molecule | product | bond dissociation enthalpy (kcal/mol) |
| --- | --- | --- | --- |
| 2-furyl | B(Cc1ccccc1)Cc1ccco1 | B([CH]c1ccco1)Cc1ccccc1 + [H] | 76.9 |
| bromo | BrCBCc1ccccc1 | Br[CH]BCc1ccccc1 + [H] | 90.7 |
| hydroxymethyl | OCCBCc1ccccc1 | OC[CH]BCc1ccccc1 + [H] | 92.1 |
| carbamoyl | NC(=O)CBCc1ccccc1 | NC(=O)[CH]BCc1ccccc1 + [H] | 93.0 |
| carboxymethyl | O=C(O)CCBCc1ccccc1 | O=C(O)C[CH]BCc1ccccc1 + [H] | 93.1 |
| methoxycarbonyl | COC(=O)CBCc1ccccc1 | COC(=O)[CH]BCc1ccccc1 + [H] | 93.5 |
| H | CBCc1ccccc1 | [CH2]BCc1ccccc1 + [H] | 94.7 |

**Proton affinity**

| substituent | molecule | product | proton affinity (kcal/mol) |
| --- | --- | --- | --- |
| cyano | COC(=O)C1CCN(C#N)C(=O)C1 | COC(=O)C1CCN(C#N)C(=[OH+])C1 | 203.8 |
| mercapto | COC(=O)C1CCN(S)C(=O)C1 | COC(=O)C1CCN(S)C(=[OH+])C1 | 217.8 |
| acetyl | COC(=O)C1CCN(C(C)=O)C(=O)C1 | COC(=O)C1CCN(C(C)=O)C(=[OH+])C1 | 219.4 |
| acetamido | COC(=O)C1CCN(NC(C)=O)C(=O)C1 | COC(=O)C1CCN(NC(C)=O)C(=[OH+])C1 | 220.3 |
| isopropyl | COC(=O)C1CCN(C(C)C)C(=O)C1 | COC(=O)C1CCN(C(C)C)C(=[OH+])C1 | 224.0 |
| amino | COC(=O)C1CCN(N)C(=O)C1 | COC(=O)C1CCN(N)C(=[OH+])C1 | 225.0 |
| ethyl | CCN1CCC(C(=O)OC)CC1=O | CCN1CCC(C(=O)OC)CC1=[OH+] | 225.3 |
| aminomethyl | COC(=O)C1CCN(CN)C(=O)C1 | COC(=O)C1CCN(CN)C(=[OH+])C1 | 229.3 |